## Computed bond strengths (gas phase, 298.15 K, ±0.5 kcal/mol)

### COC(=O)CN(C)N=O

bond,radicals formed,bond dissociation enthalpy (kcal/mol)
N-N,C[N]CC(=O)OC + [N]=O,47.2
C-N,[CH2]C(=O)OC + C[N]N=O,63.7
C-N,COC(=O)C[N]N=O + [CH3] (methyl radical),70.2
C-C,CO[C]=O + [CH2]N(C)N=O,81.1
C-H,COC(=O)[CH]N(C)N=O + [H] (hydrogen atom),86.0
C-O,[CH3] (methyl radical) + CN(CC([O])=O)N=O,89.7
C-H,[CH2]N(CC(=O)OC)N=O + [H] (hydrogen atom),91.4
C-H,[CH2]OC(=O)CN(C)N=O + [H] (hydrogen atom),100.0
C-O,C[O] (methoxy radical) + CN(C[C]=O)N=O,100.9

### N#CCCC(O)CO

bond,radicals formed,bond dissociation enthalpy (kcal/mol)
C-C,[CH2]C#N + [CH2]C(O)CO,84.3
C-C,N#CCC[CH]O + [CH2]O,85.4
C-C,[CH2]CC#N + O[CH]CO,88.1
C-H,N#C[CH]CC(O)CO + [H] (hydrogen atom),93.4
C-H,N#CCC[C](O)CO + [H] (hydrogen atom),93.8
C-H,N#CCCC(O)[CH]O + [H] (hydrogen atom),95.1
C-O,[CH2]C(O)CCC#N + [OH] (hydroxyl radical),95.8
C-O,N#CCC[CH]CO + [OH] (hydroxyl radical),98.3
C-H,N#CC[CH]C(O)CO + [H] (hydrogen atom),101.3
O-H,N#CCCC(O)C[O] + [H] (hydrogen atom),105.8
O-H,N#CCCC([O])CO + [H] (hydrogen atom),107.0
C-C,[C]#N + [CH2]CC(O)CO,121.4

### CC(=S)OCC=O

bond,radicals formed,bond dissociation enthalpy (kcal/mol)
C-O,CC([O])=S + [CH2]C=O,54.7
C-C,[CH2]OC(C)=S + [CH]=O (formyl radical),80.4
C-H,CC(=S)O[CH]C=O + [H] (hydrogen atom),89.3
C-H,CC(=S)OC[C]=O + [H] (hydrogen atom),89.6
C-H,[CH2]C(=S)OCC=O + [H] (hydrogen atom),91.5
C-C,[CH3] (methyl radical) + O=CCO[C]=S,91.7
C-O,C[C]=S + [O]CC=O,94.9